Computed conformers (isolated molecules, atoms numbered as in the SMILES, hydrogens last, ±0.4 kJ/mol):

CCCCCO[N+](=O)[O-]

conformer	shape	energy above the lowest (kJ/mol)
1	C1-C2-C3-C4 -180°; C2-C3-C4-C5 -177°; C3-C4-C5-O6 -65°; C4-C5-O6-N7 179°; C5-O6-N7-O8 180°	0.0
2	C1-C2-C3-C4 -180°; C2-C3-C4-C5 -180°; C3-C4-C5-O6 180°; C4-C5-O6-N7 180°; C5-O6-N7-O8 180°	0.4
3	C1-C2-C3-C4 180°; C2-C3-C4-C5 179°; C3-C4-C5-O6 59°; C4-C5-O6-N7 79°; C5-O6-N7-O8 5°	1.2
4	C1-C2-C3-C4 179°; C2-C3-C4-C5 179°; C3-C4-C5-O6 -177°; C4-C5-O6-N7 -79°; C5-O6-N7-O8 -5°	1.2
5	C1-C2-C3-C4 175°; C2-C3-C4-C5 60°; C3-C4-C5-O6 60°; C4-C5-O6-N7 -179°; C5-O6-N7-O8 -1°	1.7

N#C[C@H]1C[C@H](S)CO1

conformer	shape	energy above the lowest (kJ/mol)
1	C4-C5-S6-H13 -59°	0.0
2	C4-C5-S6-H13 177°	1.0
3	C4-C5-S6-H13 78°	1.1
4	C4-C5-S6-H13 -166°	3.8

N#C[C@H]1C[C@@H](S)CO1

conformer	shape	energy above the lowest (kJ/mol)
1	C4-C5-S6-H13 61°	0.0
2	C4-C5-S6-H13 -174°	2.7
3	C4-C5-S6-H13 61°	3.9
4	C4-C5-S6-H13 -72°	5.4
5	C4-C5-S6-H13 -61°	9.3

CC(C)(C)C1(C#Cc2nnsn2)CCCCCCC1

conformer	shape	energy above the lowest (kJ/mol)
1	C1-C2-C5-C6 -54°	0.0
2	C1-C2-C5-C6 54°	0.1
3	C1-C2-C5-C6 66°	1.4
4	C1-C2-C5-C6 -171°	5.6
5	C1-C2-C5-C6 -69°	9.9